## Computed tautomers (gas phase, 298.15 K, machine-learned potential, ±3 kJ/mol)

tautomer A                          tautomer B                        ΔH (A to B) (kJ/mol)  ΔG (A to B) (kJ/mol)
C[Si](C)(C)c1nccc(CSC2C=COC2=NO)n1  C[Si](C)(C)c1nccc(CSc2ccoc2NO)n1  -11.6                 -11.3
C[Si](C)(C)c1nccc(CSC2C=COC2N=O)n1  C[Si](C)(C)c1nccc(CSc2ccoc2NO)n1  -84.1                 -84.5